Conformers, calculated (isolated molecules, atoms numbered as in the SMILES, hydrogens last, from a machine-learned potential, ±0.4 kJ/mol)

**CS(=O)(=O)[C@]1(S)CC[C@H]2SCN[C@H](OC(F)(F)F)[C@@]2(Cl)O1**

conformer	shape	energy above the lowest (kJ/mol)
1	C1-S2-C5-S6 -65°; S2-C5-S6-H25 82°; N12-C13-O14-C15 101°; C13-O14-C15-F16 -55°	0.0
2	C1-S2-C5-S6 -68°; S2-C5-S6-H25 -49°; N12-C13-O14-C15 101°; C13-O14-C15-F16 65°	1.9
3	C1-S2-C5-S6 -165°; S2-C5-S6-H25 50°; N12-C13-O14-C15 97°; C13-O14-C15-F16 65°	6.3
4	C1-S2-C5-S6 -61°; S2-C5-S6-H25 -51°; N12-C13-O14-C15 155°; C13-O14-C15-F16 -34°	12.4
5	C1-S2-C5-S6 61°; S2-C5-S6-H25 53°; N12-C13-O14-C15 93°; C13-O14-C15-F16 57°	14.3

**CS(=O)(=O)[C@]1(S)CC[C@@H]2SCN[C@H](OC(F)(F)F)[C@@]2(Cl)O1**

conformer	shape	energy above the lowest (kJ/mol)
1	C1-S2-C5-S6 -164°; S2-C5-S6-H25 52°; N12-C13-O14-C15 101°; C13-O14-C15-F16 -57°	0.0
2	C1-S2-C5-S6 -65°; S2-C5-S6-H25 -55°; N12-C13-O14-C15 104°; C13-O14-C15-F16 -176°	2.2
3	C1-S2-C5-S6 -71°; S2-C5-S6-H25 -52°; N12-C13-O14-C15 104°; C13-O14-C15-F16 -177°	9.2
4	C1-S2-C5-S6 -77°; S2-C5-S6-H25 158°; N12-C13-O14-C15 103°; C13-O14-C15-F16 -57°	15.0

**C#C[C@H]1CO[C@H](C(N)=O)C1**

conformer	shape	energy above the lowest (kJ/mol)
1	O5-C6-C7-N8 2°; C6-C7-N8-H16 7°	0.0
2	O5-C6-C7-N8 -4°; C6-C7-N8-H16 9°	3.3
3	O5-C6-C7-N8 140°; C6-C7-N8-H16 -178°	17.7

**C[C@]12CCCC[C@]1(O)CCC2**

conformer	shape	energy above the lowest (kJ/mol)
1	C6-C7-O8-H23 -66°; C1 on C2 axial; C11 on C2 equatorial; O8 on C7 axial; C9 on C7 equatorial	0.0
2	C6-C7-O8-H23 -64°	22.7
3	C6-C7-O8-H23 -179°	24.9